Isomers of C6H9FO2, calculated (gas phase, 298.15 K, ±0.19 kcal/mol)

isomer: ΔH relative to the lowest isomer listed (kcal/mol)
COC(=O)/C=C/CCF: 0.0
COC(=O)/C=C\CCF: 0.7